Computed geometry of NC[C@@H](O)[C@H](O)CC(=O)O, C5H11NO4 (isolated molecules, Å, at the energy minimum)

Rotational constants (GHz): 2.191, 0.731, 0.652

21
NC[C@@H](O)[C@H](O)CC(=O)O
H 0.96 -0.53 0.42
H 0.69 -1.37 2.99
H -2.26 -0.03 -0.50
H -0.77 -1.13 3.65
C -0.52 0.75 -0.45
C -0.11 -0.36 0.51
C -0.45 -0.01 1.95
H -0.47 1.18 -2.55
O -0.83 -1.52 0.13
H -1.49 0.30 2.00
H 2.89 0.52 -3.20
C 1.49 0.68 -1.98
O 1.94 0.35 -3.21
H 0.17 0.83 2.27
H -0.25 -0.52 -2.19
H -0.88 -2.06 0.93
O -1.93 0.87 -0.48
C 0.01 0.49 -1.86
O 2.22 1.08 -1.11
H -0.12 1.70 -0.09
N -0.28 -1.21 2.77